## Calculated bond lengths and angles (gas phase, atoms numbered as in the SMILES, hydrogens last)

### C[C@H]1C[C@H]2NCCC[C@]2(CC[C@@H]2Cc3ncccc3O2)N1

bond: length (Å)
- C1-C2: 1.518
- C2-C3: 1.550
- C3-C4: 1.515
- C4-N5: 1.448
- N5-C6: 1.467
- C6-C7: 1.529
- C7-C8: 1.534
- C8-C9: 1.522
- C9-C10: 1.537
- C10-C11: 1.523
- C11-C12: 1.508
- C12-C13: 1.538
- C13-C14: 1.502
- C14:N15: 1.322
- N15:C16: 1.345
- C16:C17: 1.389
- C17:C18: 1.396
- C18:C19: 1.379
- C19-O20: 1.353
- C9-N21: 1.469
- N21-C2: 1.494
- C9-C4: 1.534
- O20-C12: 1.461
- C19:C14: 1.394

angle: value (degrees)
- C1-C2-C3: 113.3
- C1-C2-N21: 111.7
- C3-C2-N21: 106.7
- C2-C3-C4: 101.7
- C3-C4-N5: 119.8
- C3-C4-C9: 102.5
- N5-C4-C9: 110.9
- C4-N5-C6: 108.1
- N5-C6-C7: 111.1
- C6-C7-C8: 112.4
- C7-C8-C9: 108.8
- C8-C9-C10: 111.6
- C8-C9-N21: 114.8
- C8-C9-C4: 107.1

### C[C@H]1C[C@H]2NCCC[C@@]2(CC[C@H]2Cc3ncccc3O2)N1

bond: length (Å)
- C1-C2: 1.516
- C2-C3: 1.553
- C3-C4: 1.527
- C4-N5: 1.461
- N5-C6: 1.456
- C6-C7: 1.521
- C7-C8: 1.524
- C8-C9: 1.527
- C9-C10: 1.536
- C10-C11: 1.529
- C11-C12: 1.512
- C12-C13: 1.535
- C13-C14: 1.501
- C14:N15: 1.322
- N15:C16: 1.345
- C16:C17: 1.389
- C17:C18: 1.396
- C18:C19: 1.380
- C19-O20: 1.353
- C9-N21: 1.474
- N21-C2: 1.477
- C9-C4: 1.554
- O20-C12: 1.466
- C19:C14: 1.394

angle: value (degrees)
- C1-C2-C3: 114.3
- C1-C2-N21: 110.8
- C3-C2-N21: 106.8
- C2-C3-C4: 104.9
- C3-C4-N5: 108.8
- C3-C4-C9: 102.5
- N5-C4-C9: 114.5
- C4-N5-C6: 113.5
- N5-C6-C7: 112.6
- C6-C7-C8: 109.8
- C7-C8-C9: 113.7
- C8-C9-C10: 110.4
- C8-C9-N21: 111.6
- C8-C9-C4: 112.7

### CS[C@H](Cl)Cc1ccc(Cl)cc1

bond: length (Å)
- C1-S2: 1.798
- S2-C3: 1.791
- C3-Cl4: 1.801
- C3-C5: 1.525
- C5-C6: 1.503
- C6:C7: 1.392
- C7:C8: 1.390
- C8:C9: 1.388
- C9-Cl10: 1.732
- C9:C11: 1.388
- C11:C12: 1.389
- C12:C6: 1.395

angle: value (degrees)
- C1-S2-C3: 99.7
- S2-C3-Cl4: 112.2
- S2-C3-C5: 109.2
- Cl4-C3-C5: 109.9
- C3-C5-C6: 112.5
- C5-C6-C7: 121.3
- C5-C6-C12: 120.0
- C7-C6-C12: 118.7
- C6-C7-C8: 121.0
- C7-C8-C9: 119.1
- C8-C9-Cl10: 119.5
- C8-C9-C11: 121.1
- Cl10-C9-C11: 119.4
- C9-C11-C12: 119.0

### NC(O)(O)[C@]1([C@H](O)S(N)(=O)=O)CC[C@@H](S)CN1

bond: length (Å)
- N1-C2: 1.431
- C2-O3: 1.388
- C2-O4: 1.416
- C2-C5: 1.573
- C5-C6: 1.555
- C6-O7: 1.397
- C6-S8: 1.813
- S8-N9: 1.632
- S8=O10: 1.439
- S8=O11: 1.430
- C5-C12: 1.532
- C12-C13: 1.528
- C13-C14: 1.546
- C14-S15: 1.821
- C14-C16: 1.527
- C16-N17: 1.453
- N17-C5: 1.474

angle: value (degrees)
- N1-C2-O3: 105.5
- N1-C2-O4: 107.7
- N1-C2-C5: 113.2
- O3-C2-O4: 111.2
- O3-C2-C5: 113.0
- O4-C2-C5: 106.2
- C2-C5-C6: 114.4
- C2-C5-C12: 108.6
- C2-C5-N17: 107.1
- C6-C5-C12: 111.2
- C6-C5-N17: 105.6
- C12-C5-N17: 109.7
- C5-C6-O7: 113.9
- C5-C6-S8: 117.4

### NC(O)(O)[C@]1([C@@H](O)S(N)(=O)=O)CC[C@@H](S)CN1

bond: length (Å)
- N1-C2: 1.432
- C2-O3: 1.391
- C2-O4: 1.426
- C2-C5: 1.560
- C5-C6: 1.563
- C6-O7: 1.397
- C6-S8: 1.818
- S8-N9: 1.628
- S8=O10: 1.434
- S8=O11: 1.428
- C5-C12: 1.541
- C12-C13: 1.528
- C13-C14: 1.522
- C14-S15: 1.812
- C14-C16: 1.520
- C16-N17: 1.459
- N17-C5: 1.456

angle: value (degrees)
- N1-C2-O3: 108.7
- N1-C2-O4: 108.6
- N1-C2-C5: 110.2
- O3-C2-O4: 108.4
- O3-C2-C5: 111.8
- O4-C2-C5: 109.1
- C2-C5-C6: 112.7
- C2-C5-C12: 110.2
- C2-C5-N17: 105.8
- C6-C5-C12: 106.1
- C6-C5-N17: 113.7
- C12-C5-N17: 108.3
- C5-C6-O7: 115.0
- C5-C6-S8: 118.1